Computed bond dissociation enthalpies of NCc1ccc(Cl)nc1 (isolated molecules, 298.15 K, machine-learned potential, ±0.5 kcal/mol):

| bond | radicals formed | bond dissociation enthalpy (kcal/mol) |
| --- | --- | --- |
| C-N | amino radical, [NH2] + [CH2]c1ccc(Cl)nc1 | 73.7 |
| C-C | [CH2]N + Clc1cc[c]cn1 | 97.3 |
| C-Cl | NCc1cc[c]nc1 + chlorine atom, [Cl] | 93.1 |
| N-H | [NH]Cc1ccc(Cl)nc1 + hydrogen atom, [H] | 100.4 |
| C-H | N[CH]c1ccc(Cl)nc1 + hydrogen atom, [H] | 80.2 |
| C-H | NCc1[c]cc(Cl)nc1 + hydrogen atom, [H] | 112.8 |
| C-H | NCc1c[c]c(Cl)nc1 + hydrogen atom, [H] | 114.2 |
| C-H | NCc1[c]nc(Cl)cc1 + hydrogen atom, [H] | 107.9 |